# Geometry and vibrations, computed (gas phase, Å, at the energy minimum)

## O=[N+]([O-])C[C@H](O)[C@H](O)B(O)O, C3H8BNO6

Frequencies (harmonic, cm-1): 28, 61, 78, 106, 141, 232, 254, 271, 336, 352, 366, 408, 479, 501, 551, 570, 575, 616, 659, 732, 752, 830, 907, 941, 1018, 1056, 1078, 1098, 1118, 1146, 1218, 1259, 1278, 1307, 1340, 1364, 1394, 1416, 1417, 1460, 1468, 1473, 1611, 2966, 3034, 3091, 3179, 3727, 3770, 3822, 3859
Zero-point energy: 3.888 eV
Entropy at 298.15 K (vibrations below 60 cm^-1 counted as 60): 442.2 J/(mol K)
Rotational constants (GHz): 2.366, 0.567, 0.478

19
O=[N+]([O-])C[C@H](O)[C@H](O)B(O)O C3H8BNO6
H 0.3386 2.6680 -0.1306
C -0.1331 -0.4044 -0.2432
H -2.2025 -0.6358 0.3123
H -1.9411 0.4382 -1.0827
H 0.4471 -0.3886 -1.1708
O 2.2070 2.2540 0.8577
H 3.1344 2.2923 1.1010
C 0.1520 0.8627 0.5596
N -1.9346 -1.6013 -1.5011
H 1.9458 -0.8614 1.3098
C -1.6066 -0.4646 -0.5833
B 1.6866 0.9985 0.9550
O 2.4488 -0.0379 1.3655
H 0.0770 -2.2946 0.0600
O 0.2621 -1.4989 0.5721
O -2.9646 -1.5236 -2.1396
H -0.4327 0.7776 1.4874
O -0.3239 1.9753 -0.1922
O -1.1603 -2.5554 -1.5370

## O=[N+]([O-])C[C@H](O)[C@H](O)C1CCC1, C7H13NO4

Frequencies (harmonic, cm-1): 15, 44, 75, 97, 124, 148, 187, 247, 271, 313, 388, 420, 448, 471, 509, 550, 617, 657, 676, 777, 790, 808, 899, 913, 939, 943, 952, 969, 995, 1049, 1081, 1113, 1132, 1135, 1157, 1208, 1232, 1238, 1259, 1262, 1272, 1277, 1294, 1300, 1321, 1352, 1368, 1395, 1419, 1445, 1462, 1470, 1484, 1492, 1519, 1610, 2995, 3012, 3050, 3060, 3067, 3072, 3107, 3110, 3128, 3140, 3189, 3764, 3802
Zero-point energy: 5.709 eV
Entropy at 298.15 K (vibrations below 60 cm^-1 counted as 60): 459.2 J/(mol K)
Rotational constants (GHz): 1.586, 0.520, 0.439

25
O=[N+]([O-])C[C@H](O)[C@H](O)C1CCC1 C7H13NO4
H 0.5150 -0.2210 2.6389
C 0.4953 0.2856 -1.8858
C -0.9333 -0.3841 0.2066
O 2.3493 2.0615 2.4850
O -1.1799 -1.5169 1.0203
N 1.1774 1.7534 2.5866
C 0.5631 -0.8648 -2.9147
C -0.5550 0.8113 1.0760
O 0.3464 2.3797 3.2408
H -0.0900 -2.7638 -1.8509
H 0.1878 -0.6711 -3.9161
C 0.1057 -0.7603 -0.8162
H 1.3889 0.8845 -1.7202
H -0.3819 1.6793 0.4290
H -1.4008 1.6646 2.5904
O -1.6695 1.0281 1.9179
C 0.7090 0.5266 1.8735
H 0.9929 -1.1594 -0.3216
H -1.3744 -1.5876 -2.1857
H -1.8511 -0.0911 -0.3184
H -0.3440 0.9504 -2.0967
H 1.5711 -1.2696 -2.9850
H 1.5374 0.2243 1.2442
C -0.3141 -1.7067 -1.9616
H -1.8451 -1.2530 1.6637

## O=[N+]([O-])C[C@H](O)[C@@H](O)CO, C4H9NO5

Frequencies (harmonic, cm-1): 45, 49, 95, 125, 208, 215, 269, 336, 387, 427, 451, 454, 465, 556, 579, 630, 676, 793, 884, 908, 933, 947, 1010, 1082, 1120, 1146, 1147, 1211, 1230, 1267, 1298, 1318, 1365, 1386, 1404, 1415, 1429, 1446, 1456, 1476, 1516, 1609, 2991, 3044, 3100, 3109, 3112, 3187, 3754, 3792, 3817
Zero-point energy: 4.133 eV
Entropy at 298.15 K (vibrations below 60 cm^-1 counted as 60): 420.2 J/(mol K)
Rotational constants (GHz): 1.898, 0.990, 0.793

19
O=[N+]([O-])C[C@H](O)[C@@H](O)CO C4H9NO5
H 1.8679 1.2393 -1.2053
O -1.9947 1.8754 0.5305
H 0.2338 -1.6853 -2.1136
O 0.8309 1.8467 0.6486
H 0.0190 2.3443 0.4924
C 0.4027 0.0319 -0.8731
C 0.2200 -1.4622 -1.0444
H -0.7421 -1.7816 -0.6472
H -0.4364 0.5494 -1.3570
H 1.3255 -0.0652 1.0446
O 1.2162 -2.1929 -0.3558
C -0.7370 0.1354 1.4090
C 0.4967 0.4721 0.5860
O -2.8585 -0.1120 0.4697
H -0.8771 -0.9343 1.5132
N -1.9698 0.6676 0.7566
H 2.0616 -1.9109 -0.7159
O 1.6185 0.3637 -1.5187
H -0.6773 0.6186 2.3807

## O=[N+]([O-])C[C@H](O)[C@H](O)Cc1ccccc1, C10H13NO4

Frequencies (harmonic, cm-1): 13, 35, 57, 70, 98, 111, 163, 234, 261, 272, 370, 373, 392, 415, 424, 458, 499, 506, 528, 552, 624, 629, 682, 721, 741, 774, 818, 872, 903, 918, 926, 942, 966, 996, 1011, 1018, 1051, 1073, 1083, 1110, 1114, 1147, 1174, 1200, 1205, 1230, 1243, 1259, 1271, 1315, 1336, 1362, 1369, 1381, 1389, 1414, 1422, 1460, 1475, 1486, 1489, 1533, 1610, 1630, 1654, 2996, 3059, 3070, 3092, 3126, 3168, 3177, 3188, 3192, 3197, 3209, 3766, 3774
Zero-point energy: 6.191 eV
Entropy at 298.15 K (vibrations below 60 cm^-1 counted as 60): 495.4 J/(mol K)
Rotational constants (GHz): 1.022, 0.332, 0.310

28
O=[N+]([O-])C[C@H](O)[C@H](O)Cc1ccccc1 C10H13NO4
C 1.4720 0.3546 -0.9632
H 1.9168 2.1324 3.3247
H 1.1487 0.7607 -1.9195
C 1.3300 2.0886 2.4181
C 0.1465 2.8088 2.3171
C 1.7680 1.3149 1.3465
H -0.8034 -3.0776 -1.8502
N -2.5331 -2.6635 -0.7797
C -0.5943 2.7547 1.1400
H -0.1938 3.4127 3.1461
C 0.9234 -1.0694 -0.8339
O -3.2107 -1.9553 -1.5221
H 1.3544 -1.6762 -1.6324
H -1.8712 -0.6834 -2.3403
H 2.5597 0.2830 -0.9710
O -0.9365 -0.5007 -2.1906
C -0.5973 -1.1209 -0.9705
C 1.0273 1.2438 0.1649
O 1.3187 -1.6842 0.3793
H -0.7362 1.9314 -0.8398
O -2.9875 -3.4296 0.0473
H -0.6273 -3.0929 -0.0672
H 2.7035 0.7739 1.4201
C -0.1587 1.9768 0.0745
H -1.5112 3.3206 1.0526
H -1.0419 -0.5842 -0.1224
H 1.1826 -1.0481 1.0896
C -1.0483 -2.5710 -0.9179